Computed positions (Å), relaxed molecules. Atoms in no particular order

atom x y z
O1 -2.590 2.034 -1.173
C2 1.694 0.326 -0.941
H3 -0.877 0.209 -1.448
C4 1.180 -1.308 0.741
H5 1.364 1.046 -1.680
C6 3.480 -0.808 0.211
C7 -0.723 -0.070 -0.404
H8 4.535 -0.978 0.368
H9 -3.244 0.806 0.371
C10 -1.127 1.141 0.458
H11 -1.026 0.877 1.512
H12 -2.955 -2.957 0.372
H13 3.775 0.668 -1.322
H14 -0.429 1.954 0.250
C15 2.540 -1.519 0.948
C16 0.746 -0.383 -0.204
H17 -3.497 2.248 -1.390
C18 3.053 0.116 -0.737
H19 -2.775 2.448 0.854
H20 2.864 -2.244 1.682
C21 -1.589 -1.215 -0.115
H22 0.451 -1.874 1.307
C23 -2.319 -2.137 0.153
C24 -2.534 1.617 0.187

Bonds of each atom but hydrogen, with their lengths:
O1: H17 0.957, C24 1.424
C2: H5 1.083, C16 1.394, C18 1.390
C4: C15 1.392, C16 1.392, H22 1.083
C6: H8 1.080, C15 1.390, C18 1.391
C7: H3 1.092, C10 1.540, C16 1.515, C21 1.464
C10: C7 1.540, H11 1.091, H14 1.092, C24 1.510
C15: C4 1.392, C6 1.390, H20 1.081
C16: C2 1.394, C4 1.392, C7 1.515
C18: C2 1.390, C6 1.391, H13 1.081
C21: C7 1.464, C23 1.206
C23: H12 1.061, C21 1.206
C24: O1 1.424, H9 1.093, C10 1.510, H19 1.092

Triple bond: C21#C23
Aromatic bonds: C2:C16, C2:C18, C4:C15, C4:C16, C6:C15, C6:C18

SMILES: C#C[C@@H](CCO)c1ccccc1

Atoms in the order of the SMILES: C23, C21, C7, C10, C24, O1, C16, C2, C18, C6, C15, C4


atom x y z
H1 1.275 -0.374 -1.617
C2 2.535 -0.183 2.122
C3 0.423 -0.209 0.913
H4 -2.284 1.779 -0.997
C5 0.185 -0.505 -1.532
O6 -0.474 -0.762 -2.516
H7 -3.792 0.851 -1.016
H8 2.423 -0.529 0.064
C9 -2.717 0.797 -1.170
C10 -0.376 -0.318 -0.178
H11 2.011 0.016 3.048
S12 -2.115 -0.384 0.056
H13 -0.066 -0.042 1.867
H14 3.610 -0.267 2.164
H15 -2.504 0.451 -2.175
C16 1.868 -0.322 0.968

Bonds of each atom but hydrogen, with their lengths:
C2: H11 1.082, H14 1.079, C16 1.340
C3: C10 1.357, H13 1.085, C16 1.450
C5: H1 1.101, O6 1.212, C10 1.477
O6: C5 1.212
C9: H4 1.087, H7 1.087, S12 1.806, H15 1.084
C10: C3 1.357, C5 1.477, S12 1.756
S12: C9 1.806, C10 1.756
C16: C2 1.340, C3 1.450, H8 1.081

Double bonds: C2=C16, C3=C10, C5=O6

SMILES: C=C/C=C(\C=O)SC

Atoms in the order of the SMILES: C2, C16, C3, C10, C5, O6, S12, C9


atom x y z
H1 1.226 1.723 -1.784
H2 -3.262 -0.233 2.984
H3 1.149 -3.186 -1.654
H4 4.733 0.681 0.240
H5 -1.413 -0.681 -1.863
C6 -1.362 -0.128 -0.935
H7 3.662 -1.851 0.086
C8 0.939 0.687 -1.606
H9 0.705 1.900 0.801
H10 -1.179 1.811 2.387
C11 -1.236 1.262 1.456
C12 2.130 -0.052 -1.045
H13 -3.300 -0.768 -0.278
O14 4.141 -0.017 -0.047
H15 0.655 0.235 -2.555
O16 1.110 -2.229 -1.723
N17 3.064 0.712 -0.607
C18 -0.176 1.315 0.562
C19 -2.424 -0.181 -0.035
C20 -2.378 0.510 1.172
C21 -0.227 0.623 -0.649
H22 -4.416 0.059 1.686
O23 2.989 -2.402 -0.325
C24 -3.509 0.434 2.158
H25 -3.727 1.413 2.582
B26 2.105 -1.640 -1.008

Bonds of each atom but hydrogen, with their lengths:
C6: H5 1.081, C19 1.393, C21 1.391
C8: H1 1.090, C12 1.510, H15 1.089, C21 1.510
C11: H10 1.082, C18 1.388, C20 1.397
C12: C8 1.510, N17 1.284, B26 1.589
O14: H4 0.959, N17 1.416
O16: H3 0.960, B26 1.359
N17: C12 1.284, O14 1.416
C18: H9 1.084, C11 1.388, C21 1.396
C19: C6 1.393, H13 1.082, C20 1.392
C20: C11 1.397, C19 1.392, C24 1.502
C21: C6 1.391, C8 1.510, C18 1.396
O23: H7 0.962, B26 1.352
C24: H2 1.090, C20 1.502, H22 1.089, H25 1.089
B26: C12 1.589, O16 1.359, O23 1.352

Double bond: C12=N17
Aromatic bonds: C6:C19, C6:C21, C11:C18, C11:C20, C18:C21, C19:C20

SMILES: Cc1ccc(C/C(=N/O)B(O)O)cc1

Atoms in the order of the SMILES: C24, C20, C11, C18, C21, C8, C12, N17, O14, B26, O23, O16, C6, C19


atom x y z
H1 0.126 -3.947 0.799
H2 -1.526 -2.379 -0.128
H3 -3.152 4.070 -2.004
C4 -0.259 -0.655 0.031
H5 2.608 -4.371 1.191
C6 1.935 -1.099 0.951
C7 -1.148 1.559 -0.743
H8 1.274 0.831 0.325
H9 2.422 -3.580 2.751
H10 -1.373 5.620 -1.665
H11 -0.239 2.091 -0.508
C12 -1.152 4.583 -1.358
C13 1.639 -2.456 1.100
C14 -2.254 3.639 -1.580
H15 -3.138 1.750 -1.528
C16 -2.238 2.315 -1.305
C17 1.008 -0.212 0.428
H18 3.648 -3.011 1.623
H19 -2.214 -0.241 -0.788
C20 -0.553 -2.014 0.177
C21 2.637 -3.406 1.696
H22 2.910 -0.735 1.248
C23 -1.273 0.233 -0.526
O24 -0.065 4.316 -0.884
C25 0.379 -2.899 0.700

Bonds of each atom but hydrogen, with their lengths:
C4: C17 1.400, C20 1.398, C23 1.458
C6: C13 1.397, C17 1.386, H22 1.082
C7: H11 1.079, C16 1.441, C23 1.349
C12: H10 1.104, C14 1.468, O24 1.216
C13: C6 1.397, C21 1.501, C25 1.394
C14: H3 1.083, C12 1.468, C16 1.352
C16: C7 1.441, C14 1.352, H15 1.086
C17: C4 1.400, C6 1.386, H8 1.081
C20: H2 1.083, C4 1.398, C25 1.388
C21: H5 1.090, H9 1.091, C13 1.501, H18 1.088
C23: C4 1.458, C7 1.349, H19 1.086
O24: C12 1.216
C25: H1 1.083, C13 1.394, C20 1.388

Double bonds: C7=C23, C12=O24, C14=C16
Aromatic bonds: C4:C17, C4:C20, C6:C13, C6:C17, C13:C25, C20:C25

SMILES: Cc1ccc(/C=C/C=C\C=O)cc1

Atoms in the order of the SMILES: C21, C13, C6, C17, C4, C23, C7, C16, C14, C12, O24, C20, C25


atom x y z
F1 2.531 -3.588 0.624
H2 -3.274 0.016 1.273
H3 2.604 -1.251 -0.368
C4 -2.269 0.380 1.455
H5 -0.213 2.535 -0.283
H6 0.653 2.212 -2.391
F7 0.576 -3.060 1.446
H8 0.006 1.794 1.322
H9 -1.567 -0.445 1.576
C10 1.786 -2.551 1.091
N11 0.938 -0.376 0.574
O12 0.575 0.305 -1.569
C13 0.451 0.472 -0.234
H14 -2.250 0.954 2.383
H15 0.185 0.875 -3.455
C16 -0.343 1.631 0.306
C17 0.067 1.298 -2.465
C18 1.615 -1.525 0.006
C19 -1.828 1.271 0.331
O20 -2.583 1.685 -0.521
H21 -0.982 1.510 -2.273
H22 2.260 -2.159 1.990
H23 1.060 -1.981 -0.817

Bonds of each atom but hydrogen, with their lengths:
F1: C10 1.360
C4: H2 1.084, H9 1.090, H14 1.091, C19 1.501
F7: C10 1.360
C10: F1 1.360, F7 1.360, C18 1.503, H22 1.089
N11: C13 1.269, C18 1.450
O12: C13 1.351, C17 1.431
C13: N11 1.269, O12 1.351, C16 1.505
C16: H5 1.087, H8 1.087, C13 1.505, C19 1.528
C17: H6 1.088, O12 1.431, H15 1.083, H21 1.087
C18: H3 1.092, C10 1.503, N11 1.450, H23 1.092
C19: C4 1.501, C16 1.528, O20 1.211
O20: C19 1.211

Double bonds: N11=C13, C19=O20

SMILES: CO/C(CC(C)=O)=N\CC(F)F

Atoms in the order of the SMILES: C17, O12, C13, C16, C19, C4, O20, N11, C18, C10, F7, F1


atom x y z
C1 2.759 -2.737 0.578
H2 2.744 0.627 0.436
C3 3.242 -1.436 0.618
H4 -3.795 0.072 -0.648
H5 4.283 -1.253 0.834
C6 2.367 -0.384 0.384
H7 1.541 1.980 -0.724
O8 -4.366 2.016 -0.304
C9 0.074 0.488 -0.137
C10 -2.080 1.227 -0.201
C11 1.017 -0.621 0.118
C12 -0.470 2.715 -0.750
C13 0.501 1.755 -0.548
N14 -1.772 2.466 -0.575
H15 -0.493 -2.119 -0.098
H16 1.065 -4.018 0.297
N17 -1.226 0.230 0.027
C18 1.419 -2.998 0.320
Cl19 3.844 -4.053 0.857
H20 -3.774 2.743 -0.529
H21 -0.209 3.716 -1.069
C22 -3.541 0.921 -0.008
C23 0.553 -1.938 0.096
H24 -3.685 0.600 1.027

Bonds of each atom but hydrogen, with their lengths:
C1: C3 1.388, C18 1.389, Cl19 1.728
C3: C1 1.388, H5 1.079, C6 1.388
C6: H2 1.080, C3 1.388, C11 1.396
O8: H20 0.964, C22 1.403
C9: C11 1.478, C13 1.399, N17 1.335
C10: N14 1.330, N17 1.332, C22 1.505
C11: C6 1.396, C9 1.478, C23 1.397
C12: C13 1.380, N14 1.337, H21 1.083
C13: H7 1.079, C9 1.399, C12 1.380
N14: C10 1.330, C12 1.337
N17: C9 1.335, C10 1.332
C18: C1 1.389, H16 1.080, C23 1.387
Cl19: C1 1.728
C22: H4 1.093, O8 1.403, C10 1.505, H24 1.093
C23: C11 1.397, H15 1.079, C18 1.387

Aromatic bonds: C1:C3, C1:C18, C3:C6, C6:C11, C9:C13, C9:N17, C10:N14, C10:N17, C11:C23, C12:C13, C12:N14, C18:C23

SMILES: OCc1nccc(-c2ccc(Cl)cc2)n1

Atoms in the order of the SMILES: O8, C22, C10, N14, C12, C13, C9, C11, C6, C3, C1, Cl19, C18, C23, N17